# Computed deprotonation enthalpy by substituent (gas phase, 298.15 K, ±0.6 kcal/mol)

substituent: molecule, product, deprotonation enthalpy (kcal/mol)
methylsulfonyl: CS(=O)(=O)CC(=O)Nc1cccc(S)c1, CS(=O)(=O)[CH-]C(=O)Nc1cccc(S)c1, 334.6
carbamoyl: NC(=O)CC(=O)Nc1cccc(S)c1, NC(=O)[CH-]C(=O)Nc1cccc(S)c1, 338.3
trifluoromethyl: O=C(CC(F)(F)F)Nc1cccc(S)c1, O=C([CH-]C(F)(F)F)Nc1cccc(S)c1, 345.2
phenyl: O=C(Cc1ccccc1)Nc1cccc(S)c1, O=C([CH-]c1ccccc1)Nc1cccc(S)c1, 349.5
chloro: O=C(CCl)Nc1cccc(S)c1, O=C([CH-]Cl)Nc1cccc(S)c1, 355.5
hydroxymethyl: O=C(CCO)Nc1cccc(S)c1, O=C([CH-]CO)Nc1cccc(S)c1, 357.0
acetoxy: CC(=O)OCC(=O)Nc1cccc(S)c1, CC(=O)O[CH-]C(=O)Nc1cccc(S)c1, 359.2
isopropyl: CC(C)CC(=O)Nc1cccc(S)c1, CC(C)[CH-]C(=O)Nc1cccc(S)c1, 362.5
cyclopropyl: O=C(CC1CC1)Nc1cccc(S)c1, O=C([CH-]C1CC1)Nc1cccc(S)c1, 362.8
dimethylamino: CN(C)CC(=O)Nc1cccc(S)c1, CN(C)[CH-]C(=O)Nc1cccc(S)c1, 363.4
fluoro: O=C(CF)Nc1cccc(S)c1, O=C([CH-]F)Nc1cccc(S)c1, 363.8
methoxy: COCC(=O)Nc1cccc(S)c1, CO[CH-]C(=O)Nc1cccc(S)c1, 365.2